# Conformers of CSC[Si@@](C)(CN)n1cnc(NC(C)=O)n1, computed (isolated molecules, atoms numbered as in the SMILES, hydrogens last, from a machine-learned potential, ±0.1 kcal/mol)

conformer: shape, energy above the lowest (kcal/mol)
1: C1-S2-C3-Si4 177°; S2-C3-Si4-C5 175°; C3-Si4-C6-N7 66°; Si4-C6-N7-H27 -60°; C3-Si4-N8-C9 -106°, 0.00
2: C1-S2-C3-Si4 175°; S2-C3-Si4-C5 48°; C3-Si4-C6-N7 63°; Si4-C6-N7-H27 -173°; C3-Si4-N8-C9 25°, 0.19
3: C1-S2-C3-Si4 168°; S2-C3-Si4-C5 44°; C3-Si4-C6-N7 165°; Si4-C6-N7-H27 -68°; C3-Si4-N8-C9 100°, 0.27
4: C1-S2-C3-Si4 178°; S2-C3-Si4-C5 175°; C3-Si4-C6-N7 65°; Si4-C6-N7-H27 -60°; C3-Si4-N8-C9 -106°, 0.43
5: C1-S2-C3-Si4 170°; S2-C3-Si4-C5 48°; C3-Si4-C6-N7 -173°; Si4-C6-N7-H27 -167°; C3-Si4-N8-C9 123°, 1.77